## Reaction energies, calculated (isolated molecules, 298.15 K, ±1.8 to 5 kJ/mol)

| reaction | heat of reaction (kJ/mol) | ΔG (kJ/mol) |
| --- | --- | --- |
| CC(C)(C)C1CC(Cc2ccccc2)CO1 + ClCl (chlorine) ⇌ CC(C)(C)C1CC(Cc2ccccc2Cl)CO1 + Cl (hydrogen chloride) | -126.4 | -122.1 |
| CSCNS(C)(=O)=O + ClCl (chlorine) ⇌ CSC(Cl)NS(C)(=O)=O + Cl (hydrogen chloride) | -122.5 | -120.6 |
| N#Cn1nnc(Br)n1 + O (water) ⇌ NC(=O)n1nnc(Br)n1 | -169.6 | -122.9 |
| CSC1CCCC1CCCC1CCCC1 + C (methane) ⇌ CCCC1CCCC1 + CSC1CCCC1C | 12.1 | -3.7 |
| CC(O)C(=O)OCCl + ClCl (chlorine) ⇌ CC(O)(Cl)C(=O)OCCl + Cl (hydrogen chloride) | -132.0 | -127.4 |
| C#CC1C=C1 + C (methane) ⇌ C#C (acetylene) + CC1C=C1 | 31.4 | 31.3 |
| CS(=O)(=O)C1CCCC1Br ⇌ CS(=O)(=O)C1C=CCC1 + Br (hydrogen bromide) | 63.1 | 17.6 |
| NC(=O)COC(=O)NCc1ccccc1 + O (water) ⇌ NC(=O)COC(=O)O + NCc1ccccc1 (aminomethylbenzene) | 40.6 | 29.6 |
| CCN(CS(C)(=O)=O)c1c(Br)c(N)nn1C(C)(C)OCBr + ClCl (chlorine) ⇌ CCN(CS(=O)(=O)CCl)c1c(Br)c(N)nn1C(C)(C)OCBr + Cl (hydrogen chloride) | -78.7 | -75.3 |
| CC(C)(C)c1cccc(C=CC[N+](=O)[O-])c1 + O (water) ⇌ CC(C)(C)c1cccc(CC(O)C[N+](=O)[O-])c1 | -44.6 | 5.9 |
| COC(=O)COC(=O)C(C)N + O (water) ⇌ CC(N)C(=O)OCC(=O)O + CO (methanol) | 22.0 | 16.4 |
| CC(=O)CCC(=O)C=CCC#N + C=CC=C (1,3-butadiene) ⇌ CC(=O)CCC(=O)C1CC=CCC1CC#N | -165.4 | -104.4 |